Bond lengths and angles (calculated, gas phase, atoms numbered as in the SMILES, hydrogens last)

Nc1cccc(CCC2CC2)c1

| bond | length (Å) |
| --- | --- |
| N1-C2 | 1.399 |
| C2:C3 | 1.395 |
| C3:C4 | 1.389 |
| C4:C5 | 1.389 |
| C5:C6 | 1.395 |
| C6-C7 | 1.505 |
| C7-C8 | 1.532 |
| C8-C9 | 1.505 |
| C9-C10 | 1.499 |
| C10-C11 | 1.507 |
| C6:C12 | 1.391 |
| C12:C2 | 1.396 |
| C11-C9 | 1.502 |

| angle | value (degrees) |
| --- | --- |
| N1-C2-C3 | 120.6 |
| N1-C2-C12 | 120.3 |
| C3-C2-C12 | 119.0 |
| C2-C3-C4 | 119.9 |
| C3-C4-C5 | 120.7 |
| C4-C5-C6 | 119.9 |
| C5-C6-C7 | 120.3 |
| C5-C6-C12 | 119.1 |
| C7-C6-C12 | 120.6 |
| C6-C7-C8 | 112.5 |
| C7-C8-C9 | 112.9 |
| C8-C9-C10 | 119.5 |
| C8-C9-C11 | 118.8 |
| C10-C9-C11 | 60.3 |

Nc1cccc(CCCc2ccccc2)c1

| bond | length (Å) |
| --- | --- |
| N1-C2 | 1.399 |
| C2:C3 | 1.394 |
| C3:C4 | 1.390 |
| C4:C5 | 1.389 |
| C5:C6 | 1.397 |
| C6-C7 | 1.506 |
| C7-C8 | 1.530 |
| C8-C9 | 1.530 |
| C9-C10 | 1.506 |
| C10:C11 | 1.397 |
| C11:C12 | 1.389 |
| C12:C13 | 1.392 |
| C13:C14 | 1.389 |
| C14:C15 | 1.392 |
| C6:C16 | 1.390 |
| C16:C2 | 1.397 |
| C15:C10 | 1.394 |

| angle | value (degrees) |
| --- | --- |
| N1-C2-C3 | 120.7 |
| N1-C2-C16 | 120.2 |
| C3-C2-C16 | 119.0 |
| C2-C3-C4 | 119.8 |
| C3-C4-C5 | 120.8 |
| C4-C5-C6 | 119.9 |
| C5-C6-C7 | 120.6 |
| C5-C6-C16 | 119.0 |
| C7-C6-C16 | 120.4 |
| C6-C7-C8 | 112.9 |
| C7-C8-C9 | 113.4 |
| C8-C9-C10 | 113.2 |
| C9-C10-C11 | 120.6 |
| C9-C10-C15 | 121.1 |

Nc1cccc(CCS)c1

| bond | length (Å) |
| --- | --- |
| N1-C2 | 1.397 |
| C2:C3 | 1.395 |
| C3:C4 | 1.389 |
| C4:C5 | 1.389 |
| C5:C6 | 1.396 |
| C6-C7 | 1.504 |
| C7-C8 | 1.528 |
| C8-S9 | 1.813 |
| C6:C10 | 1.391 |
| C10:C2 | 1.397 |

| angle | value (degrees) |
| --- | --- |
| N1-C2-C3 | 120.6 |
| N1-C2-C10 | 120.3 |
| C3-C2-C10 | 119.0 |
| C2-C3-C4 | 120.0 |
| C3-C4-C5 | 120.8 |
| C4-C5-C6 | 119.8 |
| C5-C6-C7 | 120.2 |
| C5-C6-C10 | 119.2 |
| C7-C6-C10 | 120.6 |
| C6-C7-C8 | 112.5 |
| C7-C8-S9 | 114.2 |
| C6-C10-C2 | 121.2 |

O=C(O)CCc1cccc(F)c1

| bond | length (Å) |
| --- | --- |
| O1=C2 | 1.203 |
| C2-O3 | 1.347 |
| C2-C4 | 1.504 |
| C4-C5 | 1.527 |
| C5-C6 | 1.506 |
| C6:C7 | 1.394 |
| C7:C8 | 1.391 |
| C8:C9 | 1.390 |
| C9:C10 | 1.383 |
| C10-F11 | 1.345 |
| C10:C12 | 1.382 |
| C12:C6 | 1.396 |

| angle | value (degrees) |
| --- | --- |
| O1-C2-O3 | 122.5 |
| O1-C2-C4 | 125.7 |
| O3-C2-C4 | 111.8 |
| C2-C4-C5 | 112.4 |
| C4-C5-C6 | 112.2 |
| C5-C6-C7 | 121.2 |
| C5-C6-C12 | 119.7 |
| C7-C6-C12 | 119.1 |
| C6-C7-C8 | 120.5 |
| C7-C8-C9 | 120.7 |
| C8-C9-C10 | 117.9 |
| C9-C10-F11 | 118.8 |
| C9-C10-C12 | 122.6 |
| F11-C10-C12 | 118.6 |